**Calculated geometry (gas phase, Å, at the energy minimum)**

**O=S(=O)(NC1CCSCC1)[C@@H]1CCCN1, C9H18N2O2S2**

Rotational constants (GHz): 0.955, 0.270, 0.242

33
O=S(=O)(NC1CCSCC1)[C@@H]1CCCN1
C 2.4194 -2.7257 0.2145
H -3.4582 1.7826 2.5408
H -3.8744 1.2262 0.2196
S 0.6052 1.6463 0.6485
H 1.8106 -0.9053 -2.6142
N 1.1249 0.7757 -0.6359
C -2.6007 1.4798 1.9446
H 1.5680 -3.0689 0.8055
H -0.9640 2.7770 -0.6337
H 3.3263 -3.0710 0.7080
C 0.8888 -2.7510 -2.0195
H 3.2843 -0.8837 -0.4714
H -2.0049 0.8224 -1.1573
C -1.8113 2.6680 1.3970
H 0.7607 -3.1134 -3.0384
H 1.9546 1.2064 -1.0218
O 1.3671 2.8596 0.6564
H 0.0590 -0.8074 -2.4142
H -1.9489 0.8516 2.5481
C 1.1458 -0.6910 -0.5789
H -3.2385 -0.3032 0.8474
C -3.0022 0.7450 0.6747
H -1.1309 3.1139 2.1186
O 0.5458 0.8111 1.8114
C 2.4101 -1.2084 0.1000
C -1.0817 2.0709 0.1883
N -1.8059 0.8652 -0.1709
H -2.4889 3.4453 1.0428
S 2.3864 -3.5423 -1.3956
H 0.2782 -0.9808 0.0155
H 2.4691 -0.7675 1.0959
C 0.9726 -1.2316 -1.9926
H 0.0338 -3.0956 -1.4336

**CC(C)[C@@H]1C[C@@H](N)[C@@H](P(C)C)[C@@H](S)[C@H]1C#CC(=O)O, C14H24NO2PS**

Rotational constants (GHz): 0.403, 0.203, 0.155

43
CC(C)[C@@H]1C[C@@H](N)[C@@H](P(C)C)[C@@H](S)[C@H]1C#CC(=O)O
C 2.1447 0.4223 0.6877
H 3.0036 -1.4014 -3.0101
C -0.7175 -1.1218 -1.2815
H 1.3090 -1.0098 -3.2679
H -2.9413 -1.2787 1.1923
H -4.4435 1.1430 -0.8811
H 0.7503 -3.3422 -2.3260
S -0.3688 -0.0565 2.5203
H -0.6133 -0.4762 -2.1582
H 2.4468 -3.6565 -1.9955
O 5.5041 0.1717 1.4855
H 2.6381 -1.6793 -0.6038
H -1.9046 3.5406 0.8865
H 0.4390 -1.7609 0.3983
O 4.4049 1.3110 3.0789
C 3.1992 0.5512 1.2618
C 1.5411 -3.2095 -1.5866
H -4.9499 2.5135 0.0972
C -0.2840 0.8064 0.9090
H -2.4004 -2.4893 0.2330
H -3.2341 3.5946 2.0576
H -1.4826 1.4434 -0.7100
C 1.7733 -1.7356 -1.2699
H 0.8909 0.9540 -0.8631
H -0.9462 -2.1237 -1.6514
H 2.3447 0.0810 -2.3388
H -0.0740 1.8484 1.1455
H -3.5208 2.6593 -0.9453
N -2.1660 -1.5832 0.6165
C -1.6079 0.7562 0.1377
H -1.7094 2.8391 2.5139
C -2.4032 2.9934 1.6894
C 0.5895 -1.1417 -0.4899
H -2.7572 -0.5155 -1.1375
C 2.1214 -0.9666 -2.5408
H 1.2647 -3.7657 -0.6903
H 0.5680 0.7075 3.0991
C -4.0805 1.9856 -0.2935
C 4.4819 0.6389 1.9145
C 0.8597 0.2889 0.0094
P -3.0660 1.3806 1.1181
H 5.2991 1.3109 3.4439
C -1.9029 -0.6274 -0.4551

**CC(C)[C@@H]1C[C@@H](N)[C@@H](P(C)C)[C@H](S)[C@@H]1C#CC(=O)O, C14H24NO2PS**

Rotational constants (GHz): 0.329, 0.243, 0.179

43
CC(C)[C@@H]1C[C@@H](N)[C@@H](P(C)C)[C@H](S)[C@@H]1C#CC(=O)O
C 2.3934 -3.4302 -0.5306
H 3.0367 -2.5584 -0.6648
C 0.2089 -0.6077 1.6351
H 2.9791 -1.9953 1.9031
C -2.8576 2.4401 -1.0488
C 1.9783 2.0025 -3.0145
C -1.3778 0.9090 0.3343
C -1.0266 0.1123 -0.9391
N -0.8940 -1.2759 2.3305
H -2.2380 0.3984 0.7784
H 0.6486 1.3601 0.8978
H 0.5259 -1.6449 -2.6375
H 1.7420 -2.5491 3.0527
H 1.4096 -0.8707 -0.1190
P 1.1064 -3.1341 0.7481
O 2.1913 3.1838 -2.9355
C -1.7853 2.3592 0.0345
C 0.5650 -1.3848 0.3557
H 3.0061 -4.2682 -0.1971
H -3.1927 3.4698 -1.1701
H -1.4909 -1.7853 -0.0794
H -2.4956 2.1001 -2.0178
O 2.7086 1.1652 -3.7751
H 2.8364 -3.7117 2.3150
C -0.6371 -1.3396 -0.5924
C -0.2105 0.8247 1.3133
H -0.4701 1.3216 2.2496
H -1.0678 -0.8283 3.2211
H -0.8975 2.8897 -0.3243
H 3.3809 1.7120 -4.2024
H -3.1465 2.5263 1.7103
H -0.6784 -2.2477 2.5182
H -3.7270 1.8374 -0.7759
H -1.9029 0.0601 -1.5869
H -1.5266 3.1317 2.0659
C -2.2896 3.0603 1.2935
C 0.9276 1.3071 -2.3128
S -0.4777 -2.3477 -2.0931
H -2.6121 4.0738 1.0568
C 0.0349 0.7691 -1.7019
C 2.2738 -2.7956 2.1352
H 1.9356 -3.6917 -1.4794
H 1.1133 -0.5473 2.2493